**Vibrations of C=C(COC)CO/C=C/c1ccc(F)cc1, C13H15FO2, calculated (gas phase, harmonic)**

Vibrational wavenumbers, cm⁻¹: 17, 26, 50, 54, 76, 102, 129, 142, 184, 206, 214, 266, 291, 362, 395, 400, 412, 421, 423, 473, 491, 527, 596, 629, 647, 723, 739, 813, 817, 826, 857, 874, 900, 942, 949, 952, 961, 972, 995, 1002, 1033, 1044, 1068, 1113, 1143, 1179, 1188, 1198, 1222, 1264, 1271, 1275, 1283, 1304, 1318, 1324, 1346, 1370, 1387, 1432, 1446, 1453, 1479, 1494, 1500, 1505, 1519, 1553, 1635, 1658, 1694, 1715, 2997, 3001, 3009, 3041, 3061, 3081, 3144, 3153, 3180, 3189, 3192, 3204, 3215, 3216, 3252
Zero-point energy: 159.0 kcal/mol
Entropy at 298.15 K (vibrations below 60 cm^-1 counted as 60): 536.9 J/(mol K)
Rotational constants (GHz): 1.491, 0.157, 0.148